Electron affinities of radicals (calculated, isolated molecules, 298.15 K, ±0.6 kcal/mol)

{"radical": "COC(=O)c1cccc(C([O])=O)c1", "anion": "COC(=O)c1cccc(C(=O)[O-])c1", "electron_affinity_kcal_per_mol": 87.5}